Conformers of CN(C)[C@H]1[C@@H](CN)C[C@H](C(=O)O)C[C@@H]1NC(=O)c1cccnc1, calculated (gas phase, atoms numbered as in the SMILES, hydrogens last, from a machine-learned potential, ±0.004 eV)

conformer: shape | relative energy (eV)
1: C1-N2-C4-C5 57°; C4-C5-C6-N7 176°; C5-C6-N7-H34 -77°; C8-C9-C10-O11 -99°; C9-C10-O12-H39 -177°; N2 on C4 equatorial; C6 on C5 axial; C10 on C9 equatorial; N15 on C14 equatorial | 0.000
2: C1-N2-C4-C5 60°; C4-C5-C6-N7 -98°; C5-C6-N7-H34 178°; C8-C9-C10-O11 -96°; C9-C10-O12-H39 -178°; N2 on C4 equatorial; C6 on C5 axial; C10 on C9 equatorial; N15 on C14 equatorial | 0.039
3: C1-N2-C4-C5 57°; C4-C5-C6-N7 175°; C5-C6-N7-H34 65°; C8-C9-C10-O11 -77°; C9-C10-O12-H39 -178°; N2 on C4 equatorial; C6 on C5 axial; C10 on C9 equatorial; N15 on C14 equatorial | 0.054
4: C1-N2-C4-C5 -171°; C4-C5-C6-N7 177°; C5-C6-N7-H34 63°; C8-C9-C10-O11 -87°; C9-C10-O12-H39 -176°; hydrogen bond N15-H···O11 1.97 Å | 0.176
5: C1-N2-C4-C5 90°; C4-C5-C6-N7 -173°; C5-C6-N7-H34 -62°; C8-C9-C10-O11 -102°; C9-C10-O12-H39 -178°; N2 on C4 equatorial; C6 on C5 axial; C10 on C9 equatorial; N15 on C14 equatorial | 0.191